# Calculated bond dissociation enthalpies of C=COCC=CCC (isolated molecules, 298.15 K, ±0.5 kcal/mol)

bond: radicals formed, bond dissociation enthalpy (kcal/mol)
C-O: C=C[O] + [CH2]C=CCC, 50.8
C-C: [CH2]C=CCOC=C + [CH3] (methyl radical), 75.3
C-H: C=CO[CH]C=CCC + [H] (hydrogen atom), 83.3
C-H: C=COCC=C[CH]C + [H] (hydrogen atom), 85.1
C-C: [CH2]OC=C + [CH]=CCC, 99.7
C-C: [CH]=CCOC=C + [CH2]C (ethyl radical), 101.0
C-O: [CH]=C (vinyl radical) + CCC=CC[O], 101.1
C-H: [CH2]CC=CCOC=C + [H] (hydrogen atom), 102.0
C-H: C=COCC=[C]CC + [H] (hydrogen atom), 108.6
C-H: C=[C]OCC=CCC + [H] (hydrogen atom), 109.8
C-H: C=COC[C]=CCC + [H] (hydrogen atom), 110.4
C-H: [CH]=COCC=CCC + [H] (hydrogen atom), 112.8